## Reaction energies, computed (isolated molecules, 298.15 K, from a machine-learned potential, ±0.03 eV)

| reaction | reaction enthalpy (eV) | ΔG (eV) |
| --- | --- | --- |
| N#CC1=CC1c1ccccc1 + O[N+](=O)[O-] → N#CC1=CC1c1ccccc1[N+](=O)[O-] + O | -1.149 | -1.080 |
| N#CC1=CC1c1ccccc1 + ClCl → N#CC1=CC1c1ccc(Cl)cc1 + Cl | -1.264 | -1.239 |
| N#CC1=CC1c1ccccc1 + Br → N#CC1(Br)CC1c1ccccc1 | -1.528 | -1.035 |
| N#CC1=CC1c1ccccc1 + BrBr → N#CC1(Br)C(Br)C1c1ccccc1 | -1.833 | -1.318 |